Electron affinities of radicals, calculated (gas phase, 298.15 K, machine-learned potential, ±2 kJ/mol):

radical: anion, electron affinity (kJ/mol)
- C1=Cc2c(cnc3c2CCCC3)[N]1: c1cc2c3c(ncc2[n-]1)CCCC3, 266.1
- CS[CH]C(=O)N(C)CC1CC1: CS[CH-]C(=O)N(C)CC1CC1, 160.3